# Geometry (calculated, isolated molecules, Å, at the energy minimum)

40
C10H17ClN6O5S
C -2.878 2.357 0.881
H 3.117 -3.375 2.836
H -2.458 3.255 0.443
H 2.955 2.249 -0.317
H -1.276 1.694 -2.487
N -1.579 0.881 -3.016
H -1.764 -0.740 1.413
H 1.000 -0.175 -2.556
N -1.870 1.304 0.889
C 1.093 -1.369 1.290
N -2.867 -0.324 -4.168
H 0.900 -2.867 -0.271
C -2.142 0.198 1.796
H 2.182 1.782 1.204
H 4.098 -2.967 1.516
H -1.707 0.373 2.779
C 2.005 2.049 0.165
H -3.222 0.114 1.891
O 2.560 -0.935 3.428
S 2.742 -1.311 2.069
N 3.198 -2.875 1.962
O -0.791 2.330 -0.799
C 0.157 -0.817 -2.306
H -0.954 -1.281 -0.513
Cl 0.084 -2.465 2.291
H -3.184 2.548 1.907
C 0.035 -0.907 -0.784
H -3.747 2.049 0.299
C -0.848 1.418 0.028
H 2.077 -1.569 -0.605
C -1.077 -0.361 -3.001
N -2.707 0.884 -3.744
O 1.439 0.946 -0.549
H 1.357 2.919 0.090
C 1.108 -1.808 -0.168
O 3.581 -0.570 1.185
C 0.309 0.387 0.002
O 0.576 -0.076 1.338
H 0.363 -1.813 -2.694
N -1.868 -1.130 -3.723

Structure: CO[C@]1(C(=O)N(C)C)O[C@](Cl)(S(N)(=O)=O)C[C@@H]1Cc1nnn[nH]1

40
C10H17ClN6O5S
H -1.555 -1.408 2.775
N 2.567 -2.322 -0.204
O -0.055 -2.421 -1.073
N -0.945 4.377 1.040
O -2.807 2.695 1.233
Cl -1.560 3.025 -1.703
S -1.391 2.820 1.194
H -0.865 -0.039 1.923
O -0.559 2.257 2.212
N 3.338 -3.097 0.575
C 2.380 0.140 -0.755
N -1.159 -1.805 0.791
N 4.194 -2.309 1.133
H -1.369 -1.476 -2.842
H 1.756 -2.685 -0.697
H 1.182 2.724 0.242
H 2.272 -0.030 -1.826
H 1.014 0.414 0.900
C -1.420 -3.209 1.084
O -0.071 -0.009 -2.159
C 1.032 0.577 -0.179
H -1.434 -3.776 0.161
C -0.496 -1.532 -0.340
H -2.095 0.143 -2.599
C 0.714 2.047 -0.467
C -0.812 2.095 -0.375
H -0.648 -3.616 1.738
N 3.996 -1.023 0.743
H 1.020 2.313 -1.476
H -2.556 -0.467 1.652
O -1.280 0.782 -0.360
C -0.218 -0.079 -0.787
H -0.411 4.694 1.835
H -2.384 -3.281 1.583
C -1.559 -0.864 1.833
H -1.696 4.991 0.766
C 2.973 -1.050 -0.087
C -1.211 -0.403 -2.923
H 3.097 0.947 -0.612
H -0.980 -0.141 -3.950

Structure: CO[C@]1(C(=O)N(C)C)O[C@@](Cl)(S(N)(=O)=O)C[C@@H]1Cc1nnn[nH]1

20
C5H10NO3P
H -2.667 -0.613 -1.876
H -0.278 -2.653 -0.261
H 1.978 -0.013 0.858
O -2.281 -1.078 -1.127
C 1.000 0.444 0.699
C 1.191 1.826 0.066
H 0.470 -0.435 -1.193
C 0.160 -0.521 -0.147
C 1.900 1.725 -1.209
O -1.876 1.350 -0.460
C 0.350 -1.970 0.307
H 0.544 0.570 1.682
H -2.837 -0.086 1.581
H 1.769 2.467 0.730
N 2.455 1.594 -2.215
O -2.029 -0.525 1.299
P -1.570 -0.046 -0.144
H 1.390 -2.259 0.163
H 0.106 -2.076 1.362
H 0.226 2.300 -0.114

Structure: C[C@H](CCC#N)P(=O)(O)O

32
C11H17F2NO
C 0.274 -0.607 1.733
C -1.645 1.233 0.591
C 0.790 0.702 1.125
H 2.285 -0.252 -0.071
H 3.086 3.645 -1.428
H 0.003 2.622 0.514
H -0.469 2.105 2.131
H 1.000 -1.408 1.571
F -2.821 -2.596 1.467
H -1.564 1.004 -0.478
H -0.363 -1.879 -2.793
H -2.957 -0.245 1.101
N -2.035 0.064 1.378
H 1.954 -1.201 -2.144
O 0.568 -0.029 -1.169
H -0.990 -1.316 0.141
H -2.413 1.995 0.719
C 2.630 2.748 -1.089
H -0.923 -3.116 1.759
C 2.114 1.729 -0.703
C 1.188 -0.451 -2.374
H 0.169 -0.465 2.809
C 0.118 -1.026 -3.269
H 1.684 0.399 -2.852
C -1.091 -1.025 1.195
H 1.589 1.070 1.774
H -0.640 -0.275 -3.481
C -0.316 1.763 1.106
F -1.687 -2.061 3.254
H 0.554 -1.354 -4.211
C -1.577 -2.258 1.918
C 1.485 0.485 -0.224

Structure: C#C[C@H](OCC)[C@H]1CCN[C@H](C(F)F)C1

32
C11H17F2NO
C 1.206 0.733 -0.786
H 2.088 -0.963 2.681
H -3.718 -0.981 -0.721
F -2.451 -2.465 -1.139
H 2.362 -0.925 -3.935
H 1.854 1.601 -0.599
C -1.169 1.337 1.426
C 2.622 -0.501 0.651
H -0.909 -1.180 0.456
H -1.595 2.020 2.160
H -1.505 2.752 -0.125
C 2.566 -1.442 1.829
C -1.723 -0.568 0.050
C 1.671 0.084 -2.025
H 3.572 -1.742 2.118
H 2.000 -2.335 1.570
C -0.228 1.247 -0.945
H -2.587 -0.070 1.812
H 3.186 0.406 0.896
H 0.131 2.797 0.523
H -0.329 0.812 1.891
C -0.679 2.129 0.224
H 3.103 -0.977 -0.208
H -0.185 1.875 -1.838
C -2.863 -1.495 -0.282
O 1.288 -0.147 0.316
F -3.293 -2.126 0.849
N -2.222 0.416 1.003
C 2.038 -0.451 -3.041
H -2.129 0.603 -1.679
H -0.849 -0.586 -1.919
C -1.253 0.141 -1.215

Structure: C#C[C@H](OCC)[C@@H]1CCN[C@@H](C(F)F)C1

21
C6H9NO4S
C -0.757 -0.242 -1.275
H 1.303 0.198 1.412
O 1.349 -2.097 0.512
C 0.704 -0.702 -1.374
H -1.406 -1.061 -1.585
O 0.427 -3.037 -1.302
H -2.199 0.504 0.130
C 0.896 -1.987 -0.595
H -0.432 2.250 -0.054
H -0.895 0.577 -1.982
C 1.172 1.026 0.719
C -0.299 1.385 0.590
O -1.209 2.979 2.034
H 0.534 -3.816 -0.740
N -0.797 1.833 1.938
H 1.750 1.883 1.063
H 0.933 -0.915 -2.418
O -0.751 1.020 2.848
C -1.149 0.210 0.128
S 1.860 0.596 -0.893
H -1.033 -0.604 0.846

Structure: O=C(O)[C@H]1CC[C@@H]([N+](=O)[O-])CS1